Calculated bond dissociation enthalpies (isolated molecules, 298.15 K, some bonds left out, from a machine-learned potential, ±2 kJ/mol)

**NC(=O)C1CCOC1**

bond: radicals formed; bond dissociation enthalpy (kJ/mol)
C-C: N[C]=O + [CH]1CCOC1; 360.5
C-H: NC(=O)[C]1CCOC1 + [H] (hydrogen atom); 388.2
C-H: NC(=O)C1[CH]OCC1 + [H] (hydrogen atom); 394.1
C-H: NC(=O)C1C[CH]OC1 + [H] (hydrogen atom); 394.9
C-H: NC(=O)C1[CH]COC1 + [H] (hydrogen atom); 410.1
C-N: [NH2] (amino radical) + O=[C]C1CCOC1; 419.1
N-H: [NH]C(=O)C1CCOC1 + [H] (hydrogen atom); 473.9

**C=COC(C=CC(F)F)C(=O)O**

C-O: C=C[O] + O=C(O)[CH]C=CC(F)F; 190.4
C-C: C=CO[CH]C=CC(F)F + O=[C]O; 298.6
C-H: C=CO[C](C=CC(F)F)C(=O)O + [H] (hydrogen atom); 329.4
C-H: C=COC(C=C[C](F)F)C(=O)O + [H] (hydrogen atom); 376.8
C-C: C=CO[CH]C(=O)O + [CH]=CC(F)F; 379.2
C-O: [CH]=C (vinyl radical) + [O]C(C=CC(F)F)C(=O)O; 428.6
C-F: C=COC(C=C[CH]F)C(=O)O + [F] (fluorine atom); 436.6
C-C: [CH]=CC(OC=C)C(=O)O + F[CH]F; 439.9
C-O: C=COC([C]=O)C=CC(F)F + [OH] (hydroxyl radical); 450.7
C-H: C=[C]OC(C=CC(F)F)C(=O)O + [H] (hydrogen atom); 462.2
O-H: C=COC(C=CC(F)F)C([O])=O + [H] (hydrogen atom); 463.5
C-H: C=COC([C]=CC(F)F)C(=O)O + [H] (hydrogen atom); 467.8
C-H: [CH]=COC(C=CC(F)F)C(=O)O + [H] (hydrogen atom); 470.9
C-H: C=COC(C=[C]C(F)F)C(=O)O + [H] (hydrogen atom); 472.3

**CN(CC(C)(C)C)C(=O)CC1CC1**

C-C: [CH2]N(C)C(=O)CC1CC1 + C[C](C)C (tert-butyl radical); 334.9
C-C: CN([C]=O)CC(C)(C)C + [CH2]C1CC1; 342.4
C-C: C[C](C)CN(C)C(=O)CC1CC1 + [CH3] (methyl radical); 363.3
C-N: [CH3] (methyl radical) + CC(C)(C)C[N]C(=O)CC1CC1; 364.1
C-N: C[N]CC(C)(C)C + O=[C]CC1CC1; 371.5
C-N: C[N]C(=O)CC1CC1 + [CH2]C(C)(C)C; 375.0
C-H: CN(CC(C)(C)C)C(=O)[CH]C1CC1 + [H] (hydrogen atom); 378.7
C-H: [CH2]N(CC(C)(C)C)C(=O)CC1CC1 + [H] (hydrogen atom); 382.3
C-C: [CH2]C(=O)N(C)CC(C)(C)C + [CH]1CC1; 395.8
C-H: CN([CH]C(C)(C)C)C(=O)CC1CC1 + [H] (hydrogen atom); 403.1
C-H: [CH2]C(C)(C)CN(C)C(=O)CC1CC1 + [H] (hydrogen atom); 425.7
C-H: CN(CC(C)(C)C)C(=O)C[C]1CC1 + [H] (hydrogen atom); 440.6
C-H: CN(CC(C)(C)C)C(=O)CC1[CH]C1 + [H] (hydrogen atom); 454.5

**CN(C)c1nc(O)c[nH]1**

N-H: CN(C)C1=NC(O)=C[N]1 + [H] (hydrogen atom); 295.9
O-H: CN(C)c1nc([O])c[nH]1 + [H] (hydrogen atom); 320.9
C-H: [CH2]N(C)c1nc(O)c[nH]1 + [H] (hydrogen atom); 388.0
C-N: C[N]C + Oc1c[nH][c]n1; 430.0
C-H: CN(C)c1nc(O)[c][nH]1 + [H] (hydrogen atom); 459.7
C-O: CN(C)c1n[c]c[nH]1 + [OH] (hydroxyl radical); 490.1

**C=Cc1cocc1Br**

C-Br: C=Cc1[c]coc1 + [Br] (bromine atom); 357.0
C-H: C=[C]c1cocc1Br + [H] (hydrogen atom); 437.8
C-H: [CH]=Cc1cocc1Br + [H] (hydrogen atom); 464.5
C-H: C=Cc1[c]occ1Br + [H] (hydrogen atom); 500.7
C-H: C=Cc1co[c]c1Br + [H] (hydrogen atom); 508.2
C-C: [CH]=C (vinyl radical) + Brc1[c]coc1; 519.4

**Nc1cc(Br)ccn1**

C-Br: Nc1c[c]ccn1 + [Br] (bromine atom); 341.1
N-H: [NH]c1cc(Br)ccn1 + [H] (hydrogen atom); 402.2
C-N: [NH2] (amino radical) + Brc1c[c]ncc1; 441.9
C-H: Nc1cc(Br)c[c]n1 + [H] (hydrogen atom); 450.0
C-H: Nc1[c]c(Br)ccn1 + [H] (hydrogen atom); 477.7
C-H: Nc1cc(Br)[c]cn1 + [H] (hydrogen atom); 485.1

**CC(C)(C)CNC(=O)OCN**

C-C: C[C](C)C (tert-butyl radical) + [CH2]NC(=O)OCN; 342.8
C-O: CC(C)(C)CNC([O])=O + [CH2]N; 371.2
C-C: [CH3] (methyl radical) + C[C](C)CNC(=O)OCN; 371.4
C-N: [CH2]OC(=O)NCC(C)(C)C + [NH2] (amino radical); 385.6
C-H: CC(C)(C)[CH]NC(=O)OCN + [H] (hydrogen atom); 398.4
C-N: [CH2]C(C)(C)C + [NH]C(=O)OCN; 410.9
C-H: CC(C)(C)CNC(=O)O[CH]N + [H] (hydrogen atom); 414.4
C-O: CC(C)(C)CN[C]=O + NC[O]; 420.3
C-N: CC(C)(C)C[NH] + NCO[C]=O; 428.2
C-H: [CH2]C(C)(C)CNC(=O)OCN + [H] (hydrogen atom); 428.9
N-H: CC(C)(C)CNC(=O)OC[NH] + [H] (hydrogen atom); 437.9
N-H: CC(C)(C)C[N]C(=O)OCN + [H] (hydrogen atom); 448.6

**CC(=O)Oc1cccnc1C(C)=O**

C-O: C[C]=O (acetyl radical) + CC(=O)c1ncccc1[O]; 342.9
C-C: CC(=O)Oc1cccnc1[C]=O + [CH3] (methyl radical); 368.6
C-C: CC(=O)Oc1[c]nccc1 + C[C]=O (acetyl radical); 391.9
C-H: [CH2]C(=O)c1ncccc1OC(C)=O + [H] (hydrogen atom); 400.7
C-C: [CH3] (methyl radical) + CC(=O)c1ncccc1O[C]=O; 403.7
C-H: [CH2]C(=O)Oc1cccnc1C(C)=O + [H] (hydrogen atom); 415.6
C-O: CC([O])=O + CC(=O)c1[c]cccn1; 419.7
C-H: CC(=O)Oc1cc[c]nc1C(C)=O + [H] (hydrogen atom); 452.8
C-H: CC(=O)Oc1c[c]cnc1C(C)=O + [H] (hydrogen atom); 474.2
C-H: CC(=O)Oc1[c]ccnc1C(C)=O + [H] (hydrogen atom); 479.0